Geometry, computed (isolated molecules, Å, at the energy minimum)

NCc1cccc(OCC=O)c1, C9H11NO2

23
NCc1cccc(OCC=O)c1 C9H11NO2
N 1.162 2.648 1.232
C 1.004 2.313 -0.185
C 0.960 0.834 -0.482
C 2.107 0.148 -0.859
C 2.062 -1.231 -1.062
C 0.880 -1.929 -0.891
C -0.276 -1.242 -0.516
O -1.397 -2.013 -0.378
C -2.575 -1.352 0.023
C -2.502 -0.890 1.463
O -3.227 -0.042 1.918
C -0.240 0.133 -0.315
H 1.996 2.202 1.593
H 0.388 2.266 1.761
H 0.088 2.788 -0.537
H 1.831 2.766 -0.730
H 3.033 0.689 -0.998
H 2.954 -1.763 -1.358
H 0.824 -2.996 -1.047
H -2.826 -0.511 -0.627
H -3.371 -2.093 -0.051
H -1.750 -1.411 2.082
H -1.126 0.686 -0.034

Rotational constants (GHz): 1.195, 0.708, 0.474

NCc1cccc(OCF)c1, C8H10FNO

21
NCc1cccc(OCF)c1 C8H10FNO
N -1.726 1.064 -2.399
C -0.450 1.471 -1.807
C -0.220 0.967 -0.403
C -0.599 1.727 0.697
C -0.463 1.214 1.985
C 0.063 -0.052 2.184
C 0.454 -0.807 1.083
O 0.973 -2.050 1.371
C 1.665 -2.697 0.373
F 0.801 -3.250 -0.549
C 0.308 -0.313 -0.207
H -1.783 0.053 -2.418
H -2.486 1.374 -1.806
H -0.410 2.560 -1.813
H 0.347 1.117 -2.461
H -1.003 2.720 0.549
H -0.760 1.808 2.838
H 0.187 -0.466 3.174
H 2.210 -3.509 0.842
H 2.321 -2.015 -0.169
H 0.572 -0.915 -1.065

Rotational constants (GHz): 1.543, 0.787, 0.552

Nc1cccc(OCCO)c1, C8H11NO2

22
Nc1cccc(OCCO)c1 C8H11NO2
N 1.486 -0.580 3.402
C 1.377 -0.184 2.069
C 2.460 0.423 1.422
C 2.319 0.867 0.120
C 1.116 0.729 -0.574
C 0.047 0.125 0.078
O -1.180 -0.066 -0.485
C -1.357 0.335 -1.836
C -2.758 -0.077 -2.209
O -2.926 -1.478 -2.130
C 0.173 -0.328 1.389
H 2.425 -0.799 3.690
H 0.842 -1.303 3.675
H 3.398 0.548 1.946
H 3.159 1.334 -0.375
H 1.034 1.086 -1.588
H -0.631 -0.173 -2.474
H -1.234 1.417 -1.932
H -2.958 0.208 -3.240
H -3.471 0.441 -1.562
H -2.636 -1.740 -1.253
H -0.684 -0.784 1.867

Rotational constants (GHz): 2.665, 0.538, 0.462

Nc1cccc(OCCc2ccccc2)c1, C14H15NO

31
Nc1cccc(OCCc2ccccc2)c1 C14H15NO
N 4.015 -2.167 3.492
C 3.457 -1.622 2.333
C 4.225 -1.507 1.168
C 3.643 -1.022 0.011
C 2.302 -0.642 -0.030
C 1.546 -0.760 1.133
O 0.231 -0.419 1.229
C -0.397 0.071 0.057
C -1.840 0.381 0.405
C -2.566 0.913 -0.799
C -2.567 2.278 -1.082
C -3.194 2.769 -2.222
C -3.829 1.896 -3.098
C -3.833 0.532 -2.827
C -3.205 0.046 -1.686
C 2.119 -1.248 2.307
H 5.011 -2.043 3.564
H 3.551 -1.894 4.341
H 5.265 -1.804 1.178
H 4.240 -0.935 -0.886
H 1.876 -0.266 -0.946
H 0.109 0.974 -0.295
H -0.351 -0.679 -0.738
H -1.857 1.110 1.215
H -2.318 -0.529 0.770
H -2.079 2.962 -0.399
H -3.190 3.831 -2.424
H -4.321 2.275 -3.983
H -4.328 -0.153 -3.502
H -3.214 -1.016 -1.476
H 1.500 -1.331 3.189

Rotational constants (GHz): 1.844, 0.177, 0.171

Nc1cccc(OCCl)c1, C7H8ClNO

18
Nc1cccc(OCCl)c1 C7H8ClNO
N -2.210 -0.334 1.539
C -1.347 -0.379 0.444
C -1.721 -1.029 -0.730
C -0.827 -1.101 -1.793
C 0.438 -0.544 -1.705
C 0.804 0.094 -0.524
O 2.079 0.611 -0.512
C 2.587 1.078 0.679
Cl 1.998 2.729 1.097
C -0.072 0.188 0.547
H -2.046 0.437 2.165
H -3.184 -0.405 1.297
H -2.704 -1.471 -0.810
H -1.124 -1.603 -2.702
H 1.144 -0.595 -2.519
H 3.659 1.169 0.557
H 2.330 0.439 1.521
H 0.196 0.717 1.450

Rotational constants (GHz): 1.992, 0.723, 0.560

Nc1cccc(OC[N+](=O)[O-])c1, C7H8N2O3

20
Nc1cccc(OC[N+](=O)[O-])c1 C7H8N2O3
N 1.487 -2.534 1.911
C 0.866 -1.738 0.951
C 0.578 -2.252 -0.318
C -0.087 -1.469 -1.244
C -0.488 -0.167 -0.945
C -0.204 0.323 0.322
O -0.547 1.589 0.754
C -1.337 2.346 -0.063
N -0.562 2.962 -1.221
O -1.259 3.487 -2.076
O 0.649 2.914 -1.204
C 0.465 -0.443 1.265
H 2.054 -3.274 1.533
H 1.975 -2.023 2.627
H 0.880 -3.259 -0.571
H -0.294 -1.867 -2.227
H -0.980 0.425 -1.701
H -1.705 3.196 0.502
H -2.155 1.803 -0.532
H 0.663 -0.017 2.239

Rotational constants (GHz): 2.444, 0.502, 0.459